Snake of single atoms of C, C12, calculated:

Start (Å):
C (-0.04, -0.04, 0.03); C (0.82, 1.34, -0.06); C (2.05, 2.04, 0.08); C (3.36, 1.06, -0.11); C (4.12, -0.18, 0.06); C (5.07, -1.58, -0.07); C (6.41, -2.02, -0.01); C (7.44, -0.95, 0.02); C (8.33, 0.44, 0.10); C (9.29, 1.69, -0.12); C (10.78, 2.10, 0.06); C (11.72, 0.70, -0.00)

Relaxed: C12
Energy released: 19.7 eV, ±2%

Relaxed positions (Å):
C (-1.26, -0.01, -0.05); C (0.03, 0.05, -0.04); C (1.32, 0.11, -0.03); C (2.59, 0.17, -0.02); C (3.87, 0.24, -0.02); C (5.14, 0.32, -0.01); C (6.42, 0.40, 0.00); C (7.69, 0.48, 0.01); C (8.97, 0.57, 0.02); C (10.24, 0.66, 0.03); C (11.53, 0.76, 0.04); C (12.82, 0.85, 0.04)


Spiral of single atoms of Ca and F, Ca14F14:

Start (Å):
Ca -2.14 -0.08 0.06
F -1.61 -2.18 -0.05
Ca 0.25 -3.32 0.04
F 2.24 -2.83 -0.00
Ca 3.74 -1.27 -0.01
F 4.30 0.89 -0.06
Ca 3.53 2.94 -0.06
F 2.04 4.49 -0.01
Ca 0.09 5.09 -0.07
F -2.09 5.08 -0.12
Ca -4.01 4.00 -0.11
F -5.41 2.44 0.04
Ca -6.24 0.60 0.05
F -6.31 -1.68 -0.09
Ca -5.57 -3.87 -0.03
F -4.16 -5.48 -0.08
Ca -2.33 -6.82 0.04
F -0.25 -7.27 -0.01
Ca 1.95 -7.32 0.04
F 3.88 -6.74 -0.02
Ca 5.67 -5.40 -0.03
F 7.21 -3.69 -0.00
Ca 8.04 -1.76 0.09
F 8.38 0.32 -0.04
Ca 8.19 2.52 0.07
F 7.50 4.53 -0.04
Ca 6.26 6.35 -0.00
F 4.67 7.92 -0.04

Relaxed: Ca14F14
Energy released: 7.7 eV, ±2%

Heated to 2200 K, 1.5 ps at each temperature: Ca13F13 and CaF


Star of single atoms of S, S21:

Start (Å):
S (0.08, 6.37, 0.09); S (-0.62, 4.65, 0.01); S (-1.03, 2.87, -0.02); S (-1.70, 1.12, 0.02); S (-2.19, -0.65, -0.07); S (-2.86, -2.40, -0.05); S (-3.23, -4.16, 0.10); S (-1.72, -3.54, -0.08); S (-0.14, -2.61, 0.03); S (1.21, -1.49, 0.02); S (2.79, -0.38, -0.02); S (4.33, 0.70, 0.08); S (5.75, 1.72, -0.11); S (2.75, 1.86, -0.01); S (0.90, 2.00, 0.01); S (-2.85, 2.01, -0.07); S (-4.66, 1.95, 0.15); S (-4.24, 0.74, 0.01); S (1.67, -3.58, -0.17); S (3.07, -4.73, -0.03); S (2.78, -2.33, -0.05)

Relaxed: 2 S5, 2 S4 and S3
Energy released: 7366 kJ/mol, ±2%

Heated to 2200 K, 1.5 ps at each temperature: S9, 2 S3 and 3 S2